**Calculated conformers (gas phase, atoms numbered as in the SMILES, hydrogens last, from a machine-learned potential, ±0.4 kJ/mol)**

**CS(=O)(=O)[C@@H]1CCC[C@]1(S)Br**

conformer  shape                                 relative energy (kJ/mol)
1          C1-S2-C5-C6 44°; C8-C9-S10-H22 167°   0.0
2          C1-S2-C5-C6 -82°; C8-C9-S10-H22 173°  3.8
3          C1-S2-C5-C6 168°; C8-C9-S10-H22 -55°  10.0
4          C1-S2-C5-C6 -162°; C8-C9-S10-H22 52°  12.3

**CS(=O)(=O)[C@@H]1CCC[C@@H]1CSc1cnns1**

conformer  shape                                                                            relative energy (kJ/mol)
1          C1-S2-C5-C6 -57°; C8-C9-C10-S11 61°; C9-C10-S11-C12 64°; C10-S11-C12-C13 -142°   0.0
2          C1-S2-C5-C6 -79°; C8-C9-C10-S11 153°; C9-C10-S11-C12 58°; C10-S11-C12-C13 66°    3.0
3          C1-S2-C5-C6 -56°; C8-C9-C10-S11 63°; C9-C10-S11-C12 -86°; C10-S11-C12-C13 -22°   3.4
4          C1-S2-C5-C6 -180°; C8-C9-C10-S11 69°; C9-C10-S11-C12 69°; C10-S11-C12-C13 -131°  3.9
5          C1-S2-C5-C6 -58°; C8-C9-C10-S11 63°; C9-C10-S11-C12 63°; C10-S11-C12-C13 56°     6.1

**CS(=O)(=O)[C@@H]1CCC[C@H]1CSc1cnns1**

conformer  shape                                                                            relative energy (kJ/mol)
1          C1-S2-C5-C6 -75°; C8-C9-C10-S11 63°; C9-C10-S11-C12 96°; C10-S11-C12-C13 2°      0.0
2          C1-S2-C5-C6 -71°; C8-C9-C10-S11 -62°; C9-C10-S11-C12 -73°; C10-S11-C12-C13 -10°  2.9
3          C1-S2-C5-C6 -64°; C8-C9-C10-S11 -67°; C9-C10-S11-C12 -72°; C10-S11-C12-C13 -12°  5.5
4          C1-S2-C5-C6 61°; C8-C9-C10-S11 -69°; C9-C10-S11-C12 -67°; C10-S11-C12-C13 -21°   7.1
5          C1-S2-C5-C6 -70°; C8-C9-C10-S11 61°; C9-C10-S11-C12 -83°; C10-S11-C12-C13 -35°   9.4

**CS(=O)(=O)[C@@H]1CCC[C@]23NCC[C@@]2(O)CC[C@@H]13**

conformer  shape                                                                                                                       relative energy (kJ/mol)
1          C1-S2-C5-C6 -158°; C12-C13-O14-H33 -49°; S2 on C5 equatorial; N10 on C9 axial; C13 on C9 equatorial; C16 on C17 equatorial  0.0
2          C1-S2-C5-C6 -57°; C12-C13-O14-H33 -47°; S2 on C5 equatorial; N10 on C9 axial; C13 on C9 equatorial; C16 on C17 equatorial   0.7
3          C1-S2-C5-C6 -55°; C12-C13-O14-H33 77°; S2 on C5 equatorial; N10 on C9 axial; C13 on C9 equatorial; C16 on C17 equatorial    1.2
4          C1-S2-C5-C6 71°; C12-C13-O14-H33 165°; S2 on C5 equatorial; N10 on C9 axial; C13 on C9 equatorial; C16 on C17 equatorial    4.7
5          C1-S2-C5-C6 -55°; C12-C13-O14-H33 -50°; S2 on C5 equatorial; N10 on C9 axial; C13 on C9 equatorial; C16 on C17 equatorial   5.5

**CS(=O)(=O)[C@@H]1CCC[C@@H]2[C@@H](CO/C=N/O)CC[C@H]21**

conformer  shape                                                                                                                                                                       relative energy (kJ/mol)
1          C1-S2-C5-C6 -55°; C9-C10-C11-O12 59°; C10-C11-O12-C13 -179°; C11-O12-C13-N14 0°; C13-N14-O15-H34 179°; S2 on C5 equatorial; C10 on C9 equatorial; C17 on C18 equatorial     0.0
2          C1-S2-C5-C6 -53°; C9-C10-C11-O12 -67°; C10-C11-O12-C13 -179°; C11-O12-C13-N14 -1°; C13-N14-O15-H34 -180°; S2 on C5 equatorial; C10 on C9 equatorial; C17 on C18 equatorial  0.2
3          C1-S2-C5-C6 -55°; C9-C10-C11-O12 -179°; C10-C11-O12-C13 -179°; C11-O12-C13-N14 0°; C13-N14-O15-H34 180°; S2 on C5 equatorial; C10 on C9 equatorial; C17 on C18 equatorial   1.1
4          C1-S2-C5-C6 -159°; C9-C10-C11-O12 -179°; C10-C11-O12-C13 -177°; C11-O12-C13-N14 0°; C13-N14-O15-H34 180°; S2 on C5 equatorial; C10 on C9 equatorial; C17 on C18 equatorial  1.9
5          C1-S2-C5-C6 -157°; C9-C10-C11-O12 -62°; C10-C11-O12-C13 -80°; C11-O12-C13-N14 0°; C13-N14-O15-H34 -179°; S2 on C5 equatorial; C10 on C9 equatorial; C17 on C18 equatorial   4.2

**CS(=O)(=O)[C@@H]1CCC[C@@H]2[C@H](CO/C=N/O)CC[C@@H]21**

conformer  shape                                                                                                                                                               relative energy (kJ/mol)
1          C1-S2-C5-C6 -69°; C9-C10-C11-O12 56°; C10-C11-O12-C13 80°; C11-O12-C13-N14 0°; C13-N14-O15-H34 180°; S2 on C5 equatorial; C10 on C9 equatorial; C17 on C18 axial    0.0
2          C1-S2-C5-C6 51°; C9-C10-C11-O12 60°; C10-C11-O12-C13 -178°; C11-O12-C13-N14 0°; C13-N14-O15-H34 180°; S2 on C5 equatorial; C10 on C9 equatorial; C17 on C18 axial   0.4
3          C1-S2-C5-C6 -70°; C9-C10-C11-O12 175°; C10-C11-O12-C13 178°; C11-O12-C13-N14 0°; C13-N14-O15-H34 179°; S2 on C5 equatorial; C10 on C9 equatorial; C17 on C18 axial  0.6
4          C1-S2-C5-C6 179°; C9-C10-C11-O12 175°; C10-C11-O12-C13 178°; C11-O12-C13-N14 0°; C13-N14-O15-H34 179°; S2 on C5 equatorial; C10 on C9 equatorial; C17 on C18 axial  2.1
5          C1-S2-C5-C6 49°; C9-C10-C11-O12 55°; C10-C11-O12-C13 80°; C11-O12-C13-N14 0°; C13-N14-O15-H34 180°; S2 on C5 equatorial; C10 on C9 equatorial; C17 on C18 axial     3.4